# Computed vibrations (isolated molecules, harmonic)

## CC(C)(C)[C@H](CN)C[Si](C)(C)C, C10H25NSi

Harmonic vibrations (cm^-1): 26, 58, 70, 106, 140, 147, 158, 175, 183, 197, 209, 217, 222, 239, 246, 253, 276, 301, 321, 332, 359, 376, 411, 442, 495, 521, 617, 673, 678, 700, 705, 718, 739, 785, 810, 852, 862, 865, 884, 887, 947, 948, 958, 978, 994, 1032, 1059, 1069, 1122, 1158, 1193, 1216, 1243, 1261, 1286, 1288, 1291, 1295, 1305, 1354, 1378, 1398, 1402, 1427, 1434, 1457, 1459, 1461, 1464, 1472, 1473, 1481, 1488, 1494, 1497, 1509, 1514, 1527, 1531, 1660, 2986, 3000, 3015, 3018, 3019, 3024, 3024, 3026, 3032, 3060, 3086, 3093, 3097, 3099, 3100, 3103, 3105, 3106, 3107, 3107, 3109, 3112, 3115, 3506, 3591
Zero-point energy: 210.7 kcal/mol
Entropy at 298.15 K (vibrations below 60 cm^-1 counted as 60): 550.2 J/(mol K)
Rotational constants (GHz): 1.085, 0.493, 0.422

## CN(/C=N/O)[C@H](N)[N@@]1C[C@H]1S[C@H](N)CCO, C8H19N5O2S

Harmonic vibrations (cm^-1): 32, 36, 46, 72, 96, 129, 138, 144, 166, 182, 190, 208, 225, 241, 251, 293, 304, 321, 329, 344, 357, 371, 405, 431, 440, 494, 552, 570, 604, 619, 661, 680, 703, 787, 838, 868, 906, 913, 924, 944, 975, 986, 990, 998, 1033, 1055, 1060, 1103, 1113, 1121, 1132, 1158, 1161, 1171, 1194, 1219, 1230, 1250, 1264, 1293, 1302, 1308, 1320, 1324, 1376, 1385, 1391, 1425, 1429, 1445, 1465, 1477, 1481, 1489, 1508, 1520, 1524, 1658, 1683, 1695, 2996, 3036, 3038, 3040, 3076, 3091, 3095, 3098, 3117, 3145, 3149, 3166, 3206, 3423, 3498, 3577, 3593, 3731, 3855
Zero-point energy: 186.5 kcal/mol
Entropy at 298.15 K (vibrations below 60 cm^-1 counted as 60): 573.9 J/(mol K)
Rotational constants (GHz): 0.534, 0.378, 0.275

## CN(/C=N/O)[C@H](N)[N@@]1C[C@H]1S[C@@H](N)CCO, C8H19N5O2S

Harmonic vibrations (cm^-1): 22, 26, 35, 54, 69, 100, 128, 139, 161, 174, 189, 199, 219, 246, 255, 276, 304, 311, 318, 328, 353, 379, 414, 426, 446, 488, 489, 550, 614, 660, 663, 703, 731, 792, 845, 872, 876, 909, 927, 938, 974, 980, 986, 1003, 1038, 1045, 1061, 1110, 1114, 1124, 1133, 1146, 1155, 1170, 1186, 1220, 1232, 1255, 1265, 1304, 1311, 1314, 1319, 1331, 1368, 1386, 1397, 1431, 1436, 1446, 1468, 1480, 1483, 1490, 1507, 1518, 1523, 1656, 1658, 1694, 2989, 3032, 3033, 3042, 3080, 3094, 3096, 3101, 3107, 3143, 3144, 3167, 3209, 3493, 3496, 3589, 3589, 3710, 3859
Zero-point energy: 186.3 kcal/mol
Entropy at 298.15 K (vibrations below 60 cm^-1 counted as 60): 584.3 J/(mol K)
Rotational constants (GHz): 0.526, 0.330, 0.247

## CC(=O)N[C@H]1CN[C@]2(C(F)(F)F)SCC[C@H](B(O)O)[C@H]12, C10H16BF3N2O3S

Harmonic vibrations (cm^-1): 43, 53, 61, 72, 97, 103, 108, 114, 136, 151, 178, 196, 200, 234, 262, 274, 290, 310, 346, 366, 384, 399, 422, 464, 472, 488, 531, 538, 553, 560, 572, 602, 614, 641, 643, 669, 690, 719, 735, 785, 800, 892, 908, 927, 940, 958, 999, 1014, 1022, 1029, 1041, 1061, 1065, 1095, 1103, 1113, 1149, 1154, 1180, 1187, 1196, 1207, 1225, 1246, 1253, 1273, 1301, 1314, 1333, 1335, 1347, 1355, 1369, 1380, 1399, 1408, 1419, 1445, 1453, 1478, 1480, 1497, 1502, 1529, 1556, 1727, 2990, 3022, 3026, 3030, 3055, 3061, 3078, 3084, 3118, 3134, 3139, 3162, 3566, 3632, 3814, 3890
Zero-point energy: 176.6 kcal/mol
Entropy at 298.15 K (vibrations below 60 cm^-1 counted as 60): 599.4 J/(mol K)
Rotational constants (GHz): 0.518, 0.238, 0.226

## CC(=O)N[C@H]1CN[C@@]2(C(F)(F)F)SCC[C@H](B(O)O)[C@H]12, C10H16BF3N2O3S

Harmonic vibrations (cm^-1): 33, 45, 66, 82, 90, 98, 103, 134, 148, 176, 188, 207, 209, 233, 275, 287, 305, 314, 363, 377, 396, 416, 427, 449, 487, 506, 514, 533, 541, 559, 568, 588, 605, 626, 630, 652, 676, 716, 744, 784, 808, 854, 880, 919, 923, 957, 984, 1001, 1020, 1026, 1041, 1049, 1064, 1076, 1087, 1126, 1143, 1166, 1173, 1185, 1193, 1209, 1217, 1232, 1263, 1282, 1293, 1302, 1328, 1348, 1354, 1361, 1373, 1377, 1408, 1409, 1419, 1447, 1459, 1481, 1489, 1498, 1502, 1519, 1530, 1750, 2982, 2992, 3014, 3044, 3051, 3059, 3069, 3088, 3118, 3126, 3173, 3177, 3574, 3584, 3839, 3894
Zero-point energy: 176.5 kcal/mol
Entropy at 298.15 K (vibrations below 60 cm^-1 counted as 60): 593.4 J/(mol K)
Rotational constants (GHz): 0.450, 0.263, 0.238

## CC(=O)N[C@H]1CN[C@@]2(C(F)(F)F)SCC[C@H](B(O)O)[C@@H]12, C10H16BF3N2O3S

Harmonic vibrations (cm^-1): 42, 47, 52, 69, 73, 77, 86, 122, 132, 147, 182, 202, 221, 222, 249, 281, 290, 301, 351, 374, 383, 425, 452, 456, 464, 478, 506, 528, 558, 569, 578, 606, 622, 632, 648, 654, 704, 736, 770, 812, 833, 869, 913, 939, 950, 959, 974, 998, 1007, 1016, 1038, 1042, 1046, 1062, 1081, 1100, 1129, 1147, 1169, 1178, 1191, 1204, 1219, 1246, 1256, 1264, 1271, 1290, 1311, 1324, 1329, 1359, 1369, 1380, 1384, 1406, 1410, 1430, 1458, 1478, 1486, 1496, 1510, 1527, 1553, 1728, 3028, 3031, 3045, 3056, 3062, 3070, 3096, 3111, 3121, 3134, 3135, 3155, 3570, 3619, 3850, 3899
Zero-point energy: 176.4 kcal/mol
Entropy at 298.15 K (vibrations below 60 cm^-1 counted as 60): 605.1 J/(mol K)
Rotational constants (GHz): 0.467, 0.263, 0.235